Conformers (calculated, isolated molecules, atoms numbered as in the SMILES, hydrogens last, ±0.4 kJ/mol)

NC(=O)[C@@H]1NC(=O)[C@H]1CO

conformer: shape | energy above the lowest (kJ/mol)
1: H11-N1-C2-O3 -177°; N1-C2-C4-N5 10°; C6-C8-C9-O10 45°; C8-C9-O10-H18 -76° | 0.00
2: H11-N1-C2-O3 -4°; N1-C2-C4-N5 10°; C6-C8-C9-O10 -69°; C8-C9-O10-H18 55° | 2.93
3: H11-N1-C2-O3 6°; N1-C2-C4-N5 168°; C6-C8-C9-O10 167°; C8-C9-O10-H18 -180° | 3.01

CC(C)c1nccc(N[C@@H]2CN[C@@H]3OCC[C@H]32)n1

1: C1-C2-C4-N5 72°; C7-C8-N9-C10 -168°; C8-N9-C10-C11 -174° | 0.00
2: C1-C2-C4-N5 116°; C7-C8-N9-C10 -170°; C8-N9-C10-C11 -74° | 4.64
3: C1-C2-C4-N5 138°; C7-C8-N9-C10 -169°; C8-N9-C10-C11 -169° | 5.93
4: C1-C2-C4-N5 -55°; C7-C8-N9-C10 -170°; C8-N9-C10-C11 -73° | 6.20
5: C1-C2-C4-N5 -52°; C7-C8-N9-C10 -171°; C8-N9-C10-C11 -172° | 6.31